Bond strengths (computed, gas phase, 298.15 K, from a machine-learned potential, ±2 kJ/mol):

**FN1CCCCC1**

bond: radicals formed | bond dissociation enthalpy (kJ/mol)
- C-H: FN1C[CH]CCC1 + hydrogen atom ([H]) | 420
- C-H: FN1CC[CH]CC1 + hydrogen atom ([H]) | 416
- C-H: FN1[CH]CCCC1 + hydrogen atom ([H]) | 403
- F-N: fluorine atom ([F]) + C1CC[N]CC1 | 303

**N#CC1CCN(C#N)CC1**

- C-C: [C]#N + N#CN1CC[CH]CC1 | 498
- C-N: N#CC1CC[N]CC1 + [C]#N | 462
- C-H: N#CC1[CH]CN(C#N)CC1 + hydrogen atom ([H]) | 428
- C-H: N#CC1C[CH]N(C#N)CC1 + hydrogen atom ([H]) | 400
- C-H: N#C[C]1CCN(C#N)CC1 + hydrogen atom ([H]) | 381

**N#CC1CCN(C(F)(F)F)CC1**

- C-F: N#CC1CCN([C](F)F)CC1 + fluorine atom ([F]) | 524
- C-C: [C]#N + FC(F)(F)N1CC[CH]CC1 | 500
- C-H: N#CC1[CH]CN(C(F)(F)F)CC1 + hydrogen atom ([H]) | 428
- C-N: N#CC1CC[N]CC1 + F[C](F)F | 406
- C-H: N#CC1C[CH]N(C(F)(F)F)CC1 + hydrogen atom ([H]) | 399
- C-H: N#C[C]1CCN(C(F)(F)F)CC1 + hydrogen atom ([H]) | 381